Relaxed molecules: calculated positions (Å); atoms in no particular order

H1: at (-0.471, -0.022, -0.919)
H2: at (-0.118, 2.580, -0.820)
H3: at (-0.527, -3.266, 1.876)
H4: at (1.710, 1.007, -1.453)
H5: at (-4.237, -0.580, -0.173)
H6: at (1.804, -2.731, 2.522)
H7: at (-1.841, -1.301, -2.250)
H8: at (2.152, 3.460, -1.410)
C9: at (1.326, -0.300, 0.196)
H10: at (-2.704, 0.287, -0.381)
C11: at (-0.665, -1.683, 0.437)
H12: at (-3.283, -2.332, -2.227)
C13: at (-2.280, -2.203, -1.822)
C14: at (0.018, -0.620, -0.159)
H15: at (3.102, 0.709, -0.424)
H16: at (2.239, 4.325, 0.190)
H17: at (-0.044, 3.437, 0.783)
C18: at (0.498, 2.951, -0.014)
H19: at (-3.239, -0.214, 1.235)
H20: at (2.980, -0.842, 1.451)
C21: at (1.863, 3.481, -0.369)
P22: at (-2.390, -2.134, 0.012)
C23: at (1.727, 2.164, 0.334)
H24: at (-1.680, -3.063, -2.117)
C25: at (-3.211, -0.497, 0.184)
H26: at (1.998, 2.148, 1.382)
C27: at (2.024, 0.886, -0.413)
C28: at (-0.009, -2.439, 1.409)
C29: at (1.960, -1.074, 1.170)
C30: at (1.300, -2.136, 1.773)

Bonds of each atom but hydrogen, with their lengths:
C9: C14 1.393, C27 1.505, C29 1.396
C11: C14 1.397, P22 1.833, C28 1.395
C13: H7 1.091, H12 1.089, P22 1.839, H24 1.089
C14: H1 1.084, C9 1.393, C11 1.397
C18: H2 1.080, H17 1.079, C21 1.507, C23 1.500
C21: H8 1.081, H16 1.080, C18 1.507, C23 1.499
P22: C11 1.833, C13 1.839, C25 1.839
C23: C18 1.500, C21 1.499, H26 1.083, C27 1.510
C25: H5 1.090, H10 1.091, H19 1.089, P22 1.839
C27: H4 1.093, C9 1.505, H15 1.092, C23 1.510
C28: H3 1.082, C11 1.395, C30 1.392
C29: C9 1.396, H20 1.083, C30 1.388
C30: H6 1.081, C28 1.392, C29 1.388

Aromatic bonds: C9:C14, C9:C29, C11:C14, C11:C28, C28:C30, C29:C30

SMILES: CP(C)c1cccc(CC2CC2)c1

Atoms in the order of the SMILES: C13, P22, C25, C11, C28, C30, C29, C9, C27, C23, C21, C18, C14


O1: at (-1.019, 1.798, 0.437)
H2: at (1.946, -0.985, -1.630)
Br3: at (1.893, 1.335, -2.533)
H4: at (1.118, 1.185, 0.376)
C5: at (2.083, -0.018, -1.158)
H6: at (-3.197, 1.308, -0.836)
H7: at (-2.769, -0.424, -0.854)
O8: at (-0.224, -0.034, -0.615)
H9: at (3.091, 0.071, -0.766)
O10: at (1.445, -2.360, 0.663)
H11: at (-0.878, -1.158, 1.572)
C12: at (-2.433, 0.583, -1.091)
C13: at (-0.053, -0.806, 2.188)
C14: at (1.061, 0.193, -0.070)
S15: at (1.468, -1.008, 1.264)
H16: at (-2.218, 0.618, -2.156)
C17: at (-1.184, 0.887, -0.328)
H18: at (-0.178, 0.240, 2.463)
H19: at (0.046, -1.429, 3.073)

Bonds of each atom but hydrogen, with their lengths:
O1: C17 1.201
Br3: C5 1.938
C5: H2 1.085, Br3 1.938, H9 1.085, C14 1.508
O8: C14 1.414, C17 1.361
O10: S15 1.480
C12: H6 1.084, H7 1.088, H16 1.087, C17 1.495
C13: H11 1.088, S15 1.791, H18 1.089, H19 1.087
C14: H4 1.089, C5 1.508, O8 1.414, S15 1.841
S15: O10 1.480, C13 1.791, C14 1.841
C17: O1 1.201, O8 1.361, C12 1.495

Double bonds: O1=C17, O10=S15

SMILES: CC(=O)O[C@H](CBr)[S@@](C)=O

Atoms in the order of the SMILES: C12, C17, O1, O8, C14, C5, Br3, S15, C13, O10


H1: at (1.035, -0.712, -0.860)
H2: at (-2.216, 2.901, 2.187)
H3: at (-1.188, -1.696, 0.779)
C4: at (1.932, 0.246, -3.542)
H5: at (-1.766, -1.358, -1.443)
C6: at (-1.339, 2.848, 1.545)
H7: at (-1.265, -0.575, -3.677)
C8: at (-0.682, 0.314, 1.046)
H9: at (1.052, -2.648, 1.354)
C10: at (-0.763, -1.036, -1.691)
H11: at (2.908, 0.583, -3.788)
C12: at (-0.299, -1.062, 0.699)
C13: at (-0.487, -0.583, -2.931)
C14: at (0.757, -1.637, 1.607)
H15: at (2.069, -1.480, 3.236)
C16: at (-0.979, 1.461, 1.275)
H17: at (-0.523, 3.369, 2.040)
N18: at (0.159, -1.185, -0.682)
C19: at (1.316, -0.999, 2.631)
H20: at (-1.563, 3.371, 0.617)
C21: at (0.813, -0.134, -3.284)
H22: at (1.028, 0.013, 2.882)

Bonds of each atom but hydrogen, with their lengths:
C4: H11 1.061, C21 1.210
C6: H2 1.088, C16 1.458, H17 1.087, H20 1.089
C8: C12 1.470, C16 1.207
C10: H5 1.082, C13 1.349, N18 1.375
C12: H3 1.095, C8 1.470, C14 1.507, N18 1.460
C13: H7 1.078, C10 1.349, C21 1.420
C14: H9 1.083, C12 1.507, C19 1.330
C16: C6 1.458, C8 1.207
N18: H1 1.011, C10 1.375, C12 1.460
C19: C14 1.330, H15 1.079, H22 1.082
C21: C4 1.210, C13 1.420

Double bonds: C10=C13, C14=C19
Triple bonds: C4#C21, C8#C16

SMILES: C#C/C=C\N[C@H](C#CC)C=C

Atoms in the order of the SMILES: C4, C21, C13, C10, N18, C12, C8, C16, C6, C14, C19


H1: at (1.881, 0.992, -0.017)
H2: at (-0.814, 0.342, -1.130)
H3: at (-0.238, -2.531, -0.084)
H4: at (-0.822, 1.062, 1.457)
C5: at (1.272, 1.253, 2.101)
H6: at (-1.790, 0.625, -3.305)
H7: at (0.855, 2.469, 0.286)
S8: at (-1.913, -0.646, -3.704)
C9: at (0.157, 0.619, 1.322)
H10: at (1.034, 2.069, 2.765)
H11: at (-1.241, -2.458, -2.313)
C12: at (0.168, -0.851, 1.100)
H13: at (0.542, -1.473, 1.905)
C14: at (1.170, 1.492, 0.621)
C15: at (-1.253, -1.376, -2.261)
H16: at (2.060, 0.599, 2.444)
C17: at (-0.797, -0.741, -1.169)
C18: at (-0.270, -1.449, -0.020)

Bonds of each atom but hydrogen, with their lengths:
C5: C9 1.501, H10 1.079, C14 1.503, H16 1.080
S8: H6 1.338, C15 1.747
C9: H4 1.083, C5 1.501, C12 1.487, C14 1.510
C12: C9 1.487, H13 1.084, C18 1.343
C14: H1 1.078, C5 1.503, H7 1.080, C9 1.510
C15: S8 1.747, H11 1.083, C17 1.343
C17: H2 1.084, C15 1.343, C18 1.449
C18: H3 1.084, C12 1.343, C17 1.449

Double bonds: C12=C18, C15=C17

SMILES: S/C=C/C=C\C1CC1

Atoms in the order of the SMILES: S8, C15, C17, C18, C12, C9, C14, C5